Distorted molecules: calculated positions (nm), displacements from the relaxed shape (nm), forces (kJ/mol/nm, ±9) and work on the way back, half of force times distance (kJ/mol); atoms in the order of the SMILES, hydrogens last

COC(=O)[C@@H](F)CC(=O)O

17
positions, displacements, forces, work
C 0.0609 0.2793 -0.0537 -0.0026 0.0006 0.0009 880 113 946 0.7
O 0.0657 0.1451 -0.0939 -0.0010 0.0026 0.0057 -301 -1550 -599 3.6
C -0.0388 0.0686 -0.0591 -0.0011 -0.0021 0.0023 677 1028 -510 2.0
O -0.1352 0.1104 -0.0017 -0.0012 -0.0023 0.0007 -569 -21 323 -0.5
C -0.0311 -0.0749 -0.1072 -0.0010 -0.0005 -0.0015 757 462 644 1.0
F 0.0959 -0.1042 -0.1546 0.0015 0.0029 -0.0006 -560 -140 188 0.7
C -0.0687 -0.1654 0.0087 -0.0014 0.0025 0.0016 828 -915 -1189 2.7
C 0.0197 -0.1502 0.1252 -0.0009 -0.0016 -0.0025 1050 483 2422 3.9
O 0.0902 -0.0534 0.1467 -0.0016 0.0005 -0.0007 -651 -1146 -273 -0.3
O 0.0099 -0.2546 0.2197 0.0016 -0.0036 0.0055 -1505 551 -3589 12.1
H 0.1505 0.3232 -0.0938 -0.0021 -0.0014 0.0018 224 194 -250 0.6
H -0.0250 0.3306 -0.0898 0.0011 0.0021 0.0007 -727 244 -115 0.2
H 0.0698 0.2823 0.0550 0.0044 0.0010 0.0010 -357 219 -26 0.7
H -0.1014 -0.0864 -0.1885 0.0001 -0.0002 -0.0010 -163 -82 -211 -0.1
H -0.0605 -0.2671 -0.0263 0.0005 0.0041 0.0002 -107 -452 -57 1.0
H -0.1694 -0.1496 0.0373 0.0008 -0.0009 -0.0002 -971 262 323 0.5
H 0.0615 -0.2268 0.2905 -0.0032 0.0031 0.0008 1498 748 1973 0.4

Sum of the work: 29.1 kJ/mol. Energy above the relaxed shape: 29.6 kJ/mol

CC[SiH2]C[N+](=O)[O-]

16
positions, displacements, forces, work
C 0.1847 -0.0747 0.0182 -0.0017 0.0012 0.0007 813 -269 -173 0.9
C 0.0460 -0.1323 0.0352 0.0009 0.0002 0.0011 -796 194 -896 0.8
Si -0.0765 -0.0081 0.1024 0.0002 0.0007 0.0015 -327 -180 -967 0.8
C -0.0888 0.1412 -0.0187 -0.0020 -0.0010 -0.0043 1201 474 1193 4.0
N -0.1202 0.0991 -0.1532 0.0011 -0.0007 -0.0012 -1746 -189 -602 0.5
O -0.2424 0.0970 -0.1811 -0.0030 0.0001 0.0016 1512 -91 -54 2.3
O -0.0293 0.0629 -0.2269 -0.0003 -0.0031 -0.0020 -300 117 124 0.3
H 0.2239 -0.0372 0.1119 -0.0006 -0.0012 0.0004 -12 253 215 0.1
H 0.1875 0.0052 -0.0558 -0.0001 0.0011 0.0006 -94 45 47 0.0
H 0.2583 -0.1494 -0.0143 0.0027 0.0034 0.0021 -308 41 -43 0.4
H 0.0066 -0.1707 -0.0618 -0.0012 -0.0013 -0.0001 217 330 491 0.4
H 0.0441 -0.2176 0.1002 -0.0017 0.0008 -0.0016 160 -499 490 0.7
H -0.0350 0.0480 0.2294 -0.0023 0.0013 -0.0012 150 213 425 0.3
H -0.2127 -0.0656 0.1117 -0.0003 -0.0006 -0.0022 110 37 76 0.1
H 0.0091 0.1928 -0.0209 -0.0005 0.0009 -0.0009 -428 -341 -78 0.0
H -0.1630 0.2117 0.0180 0.0012 0.0006 -0.0002 -150 -133 -250 0.1

Sum of the work: 11.7 kJ/mol. Energy above the relaxed shape: 11.6 kJ/mol

C=C[C@@H]1CC[C@@H](COC)C1=O

25
positions, displacements, forces, work
C 0.2333 0.1418 0.2925 0.0007 0.0050 0.0038 -1817 -951 -3966 10.5
C 0.2041 0.1335 0.1539 -0.0035 0.0009 -0.0040 717 599 2948 6.9
C 0.0700 0.0864 0.0953 -0.0081 -0.0039 -0.0017 3879 2351 -1459 19.1
C -0.0197 0.0155 0.1799 0.0057 -0.0061 -0.0059 -3239 1344 4794 27.5
C -0.1168 -0.0509 0.0912 -0.0005 0.0007 0.0049 -2291 -1221 -1461 3.4
C -0.0313 -0.1036 -0.0161 -0.0118 0.0038 0.0020 5315 -3379 -673 38.5
C -0.0684 -0.1319 -0.1571 0.0059 -0.0039 0.0003 -4469 1658 1759 16.2
O -0.1291 -0.0080 -0.1943 -0.0002 -0.0023 0.0072 -31 754 -3126 12.1
C -0.1672 -0.0084 -0.3418 0.0009 0.0039 -0.0051 2528 -4187 3000 14.7
C 0.0973 -0.0126 -0.0204 0.0009 -0.0047 -0.0018 -3550 1581 1752 6.9
O 0.1838 -0.0025 -0.0990 -0.0038 0.0054 -0.0015 1676 -633 -1625 3.7
H 0.3281 0.1692 0.3274 -0.0011 0.0014 0.0017 1142 509 248 0.1
H 0.1624 0.1073 0.3655 0.0046 -0.0025 0.0034 -223 9 105 0.3
H 0.2819 0.1703 0.0827 -0.0031 0.0102 -0.0045 -836 -482 528 2.4
H 0.0264 0.1810 0.0481 -0.0044 0.0036 -0.0013 128 -1342 332 2.9
H -0.0851 0.0913 0.2432 -0.0053 0.0000 -0.0061 1488 -1390 -670 1.9
H 0.0293 -0.0537 0.2526 0.0045 -0.0031 0.0021 -217 419 -689 1.9
H -0.1828 -0.1321 0.1322 -0.0065 -0.0029 -0.0012 714 864 26 3.6
H -0.1826 0.0196 0.0382 0.0011 0.0003 0.0000 3 163 623 0.0
H 0.0264 -0.1994 0.0210 0.0038 0.0029 0.0042 -1177 1044 -321 1.4
H 0.0068 -0.1594 -0.2207 -0.0004 -0.0006 0.0031 2061 -723 -1291 2.2
H -0.1548 -0.1981 -0.1581 -0.0036 0.0081 -0.0001 341 -965 -219 4.5
H -0.0811 -0.0369 -0.4051 0.0013 -0.0029 -0.0039 -251 470 414 1.7
H -0.2409 -0.0860 -0.3526 0.0031 0.0036 -0.0006 -473 -329 -162 1.3
H -0.2062 0.0801 -0.3617 0.0034 -0.0042 0.0017 -1419 3835 -867 11.2

Sum of the work: 194.6 kJ/mol. Energy above the relaxed shape: 195.9 kJ/mol